# Electron affinities of radicals (calculated, isolated molecules, 298.15 K, from a machine-learned potential, ±3 kJ/mol)

| radical | anion | electron affinity (kJ/mol) |
| --- | --- | --- |
| CCOc1cc(C(=O)Oc2ccnc([S])c2)c(Br)[nH]1 | CCOc1cc(C(=O)Oc2ccnc([S-])c2)c(Br)[nH]1 | 258 |
| CCOC1=C(F)[N]C(C#N)=C1 | CCOc1cc(C#N)[n-]c1F | 270 |
| CCOC1=CC(C(=O)Oc2ccnc(S)c2)=C(Br)[N]1 | CCOc1cc(C(=O)Oc2ccnc(S)c2)c(Br)[n-]1 | 300 |